## Bond dissociation enthalpy by substituent (computed, isolated molecules, 298.15 K, from a machine-learned potential, ±0.02 eV)

substituent: molecule | product | bond dissociation enthalpy (eV)
- cyclopropyl: CC(C)(CBr)C1CC1 | [CH2]C(C)(CBr)C1CC1 + [H] | 4.409
- dimethylamino: CN(C)C(C)(C)CBr | [CH2]C(C)(CBr)N(C)C + [H] | 4.413
- H: CC(C)CBr | [CH2]C(C)CBr + [H] | 4.416
- hydroxymethyl: CC(C)(CO)CBr | [CH2]C(C)(CO)CBr + [H] | 4.425
- carbamoyl: CC(C)(CBr)C(N)=O | [CH2]C(C)(CBr)C(N)=O + [H] | 4.426
- methoxy: COC(C)(C)CBr | [CH2]C(C)(CBr)OC + [H] | 4.437
- nitro: CC(C)(CBr)[N+](=O)[O-] | [CH2]C(C)(CBr)[N+](=O)[O-] + [H] | 4.460
- cyano: CC(C)(C#N)CBr | [CH2]C(C)(C#N)CBr + [H] | 4.500

- ethynyl: C#CCCCCC | C#C[CH]CCCC + [H] | 3.861
- acetyl: CCCCCC(C)=O | CCCC[CH]C(C)=O + [H] | 3.981
- dimethylamino: CCCCCN(C)C | CCCC[CH]N(C)C + [H] | 3.993
- methylthio: CCCCCSC | CCCC[CH]SC + [H] | 4.016
- acetamido: CCCCCNC(C)=O | CCCC[CH]NC(C)=O + [H] | 4.047
- carbamoyl: CCCCCC(N)=O | CCCC[CH]C(N)=O + [H] | 4.088
- aminomethyl: CCCCCCN | CCCC[CH]CN + [H] | 4.306
- H: CCCCC | [CH2]CCCC + [H] | 4.394

- tert-butyl: CC(C)(C)CCc1cccc(O)c1 | CC(C)(C)CCc1c[c]cc(O)c1 + [H] | 4.878
- H: CCc1cccc(O)c1 | CCc1c[c]cc(O)c1 + [H] | 4.879
- acetyl: CC(=O)CCc1cccc(O)c1 | CC(=O)CCc1c[c]cc(O)c1 + [H] | 4.879
- methoxy: COCCc1cccc(O)c1 | COCCc1c[c]cc(O)c1 + [H] | 4.880
- vinyl: C=CCCc1cccc(O)c1 | C=CCCc1c[c]cc(O)c1 + [H] | 4.881
- carboxy: O=C(O)CCc1cccc(O)c1 | O=C(O)CCc1c[c]cc(O)c1 + [H] | 4.882
- cyano: N#CCCc1cccc(O)c1 | N#CCCc1c[c]cc(O)c1 + [H] | 4.891
- nitro: O=[N+]([O-])CCc1cccc(O)c1 | O=[N+]([O-])CCc1c[c]cc(O)c1 + [H] | 4.892